# Bonds broken and formed, computed (isolated molecules, 298.15 K, bond dissociation enthalpies in kJ/mol, from a machine-learned potential, ±2 kJ/mol)

OC1CCCC(F)C1 + Cl → OC1CCCC(F)(Cl)C1 + [H][H]; broken C-H in OC1CCCC(F)C1 413, Cl-H in Cl 431; formed C-Cl in OC1CCCC(F)(Cl)C1 360, H-H in [H][H] 435; ΔH 844 - 795 = 49 kJ/mol